Isomers of C8H7FS (computed, isolated molecules, 298.15 K, ±0.5 kcal/mol)

isomer,relative enthalpy (kcal/mol)
Fc1ccc([C@@H]2CS2)cc1,0.0
F/C=C\C=C\c1cccs1,12.1